Bonds broken and formed (computed, isolated molecules, 298.15 K, bond dissociation enthalpies in kJ/mol, ±2 kJ/mol)

CN(C)CC[N+](=O)[O-] + BrBr → CN(C)C(Br)C[N+](=O)[O-] + Br: ΔH -73.3 kJ/mol
  broken: C-H in CN(C)CC[N+](=O)[O-] 374.1, Br-Br in BrBr 192.5
  formed: C-Br in CN(C)C(Br)C[N+](=O)[O-] 275.2, H-Br in Br 364.7

COC(=O)CCCC(=O)O + N → NO + COC(=O)CCCC=O: ΔH 264.6 kJ/mol
  broken: O-C in COC(=O)CCCC(=O)O 456.1, N-H in N 448.6
  formed: O-N in NO 265.9, C-H in COC(=O)CCCC=O 374.2

COC(=O)CCCN + O → NCCCC(=O)O + CO: ΔH 20.5 kJ/mol
  broken: C-O in COC(=O)CCCN 420.6, O-H in O 496.4
  formed: C-O in NCCCC(=O)O 458.4, O-H in CO 438.1

COC(=O)CCS(C)=O + OO → COC(=O)CO + CS(=O)CO: ΔH -210.7 kJ/mol
  broken: C-C in COC(=O)CCS(C)=O 361.8, O-O in OO 209.5
  formed: C-O in COC(=O)CO 380.3, C-O in CS(=O)CO 401.7